Tautomeric equilibria (computed, isolated molecules, 298.15 K, from a machine-learned potential, ±0.4 kcal/mol):

tautomer A: tautomer B, ΔH (A to B) (kcal/mol), ΔG (A to B) (kcal/mol)
OC(O)=C1CCCNC1: O=C(O)C1CCCNC1, -26.5, -25.7